## Conformers of C=C/C=C(\C(=O)C(=O)OC)S(C)(=O)=O, calculated (isolated molecules, atoms numbered as in the SMILES, hydrogens last, ±0.4 kJ/mol)

conformer	shape	ΔE (kJ/mol)
1	C1-C2-C3-C4 179°; C3-C4-C5-O6 -18°; C4-C5-C7-O8 -52°; C5-C7-O9-C10 180°; C3-C4-S11-C12 -92°	0.00
2	C1-C2-C3-C4 179°; C3-C4-C5-O6 32°; C4-C5-C7-O8 88°; C5-C7-O9-C10 176°; C3-C4-S11-C12 -113°	9.84
3	C1-C2-C3-C4 -178°; C3-C4-C5-O6 -144°; C4-C5-C7-O8 -133°; C5-C7-O9-C10 178°; C3-C4-S11-C12 112°	12.79
4	C1-C2-C3-C4 -180°; C3-C4-C5-O6 -23°; C4-C5-C7-O8 -55°; C5-C7-O9-C10 -16°; C3-C4-S11-C12 -93°	14.87